Geometry and vibrations (calculated, isolated molecules, Å, at the energy minimum)

CC/C(C)=C\OC(C)=O, C7H12O2

21
CC/C(C)=C\OC(C)=O
C 2.1689 -1.4146 -0.2162
C 1.4494 -0.4486 0.7252
C -0.0087 -0.7745 0.8739
C -0.3760 -1.9705 1.6990
C -0.9716 -0.0588 0.2968
O -0.6491 1.0469 -0.4777
C -1.6796 1.7442 -1.0191
C -1.1568 2.8991 -1.8168
O -2.8362 1.4596 -0.8684
H 2.0931 -2.4431 0.1345
H 3.2264 -1.1655 -0.2910
H 1.7355 -1.3673 -1.2143
H 1.5628 0.5692 0.3574
H 1.9177 -0.4912 1.7117
H 0.0601 -2.8815 1.2870
H 0.0038 -1.8634 2.7165
H -1.4548 -2.1053 1.7483
H -2.0271 -0.2652 0.3745
H -0.5781 3.5556 -1.1706
H -1.9873 3.4409 -2.2536
H -0.4924 2.5340 -2.5971

Vibrational wavenumbers, cm⁻¹: 26, 31, 64, 98, 135, 189, 214, 242, 292, 324, 346, 431, 548, 566, 602, 644, 785, 812, 858, 939, 988, 1010, 1027, 1052, 1071, 1094, 1107, 1156, 1251, 1272, 1316, 1340, 1387, 1410, 1413, 1423, 1480, 1485, 1488, 1496, 1503, 1509, 1515, 1741, 1812, 3030, 3036, 3041, 3066, 3090, 3101, 3119, 3122, 3125, 3141, 3184, 3234
Zero-point energy: 471.2 kJ/mol
Entropy at 298.15 K (vibrations below 60 cm^-1 counted as 60): 435.2 J/(mol K)
Rotational constants (GHz): 2.943, 0.841, 0.690

CC/C(C)=C/c1ccc(OC)cc1, C12H16O

29
CC/C(C)=C/c1ccc(OC)cc1
C -3.2294 0.7823 -2.9885
C -2.1063 1.6748 -2.4626
C -1.0863 0.9146 -1.6603
C -0.3370 -0.1514 -2.4085
C -0.8784 1.2216 -0.3697
C 0.0515 0.5830 0.5738
C 0.2751 -0.7913 0.6168
C 1.1612 -1.3622 1.5303
C 1.8384 -0.5481 2.4316
O 2.7237 -0.9968 3.3623
C 2.9642 -2.3891 3.3954
C 1.6122 0.8299 2.4214
C 0.7288 1.3775 1.5114
H -3.9546 1.3651 -3.5547
H -3.7510 0.2962 -2.1644
H -2.8421 0.0049 -3.6463
H -1.6061 2.1502 -3.3119
H -2.5279 2.4728 -1.8506
H -0.1466 0.1798 -3.4307
H 0.6140 -0.3850 -1.9357
H -0.9129 -1.0767 -2.4782
H -1.4349 2.0621 0.0344
H -0.2670 -1.4419 -0.0543
H 1.2999 -2.4322 1.5322
H 2.0500 -2.9433 3.6150
H 3.6837 -2.5497 4.1911
H 3.3815 -2.7405 2.4501
H 2.1377 1.4470 3.1357
H 0.5588 2.4464 1.5149

Vibrational wavenumbers, cm⁻¹: 43, 51, 73, 99, 113, 185, 215, 227, 245, 274, 276, 309, 341, 411, 427, 443, 502, 534, 540, 591, 645, 727, 779, 796, 808, 826, 845, 860, 886, 957, 972, 978, 1029, 1031, 1040, 1083, 1099, 1118, 1128, 1183, 1196, 1208, 1214, 1247, 1286, 1288, 1336, 1340, 1361, 1384, 1411, 1422, 1448, 1480, 1484, 1495, 1501, 1506, 1508, 1515, 1518, 1552, 1620, 1662, 1706, 3017, 3021, 3026, 3039, 3076, 3083, 3088, 3116, 3118, 3128, 3132, 3157, 3176, 3195, 3205, 3219
Zero-point energy: 659.0 kJ/mol
Entropy at 298.15 K (vibrations below 60 cm^-1 counted as 60): 479.3 J/(mol K)
Rotational constants (GHz): 2.465, 0.317, 0.292

CC/C(C)=C\c1ccc(OC)cc1, C12H16O

29
CC/C(C)=C\c1ccc(OC)cc1
C -3.0420 1.3079 -0.3472
C -1.6255 1.8625 -0.5028
C -0.9320 2.0922 0.8113
C -1.4217 3.2727 1.5995
C 0.0858 1.3480 1.2740
C 0.7121 0.1708 0.6508
C -0.0036 -0.8403 0.0140
C 0.6327 -1.9418 -0.5591
C 2.0174 -2.0480 -0.4910
O 2.7406 -3.0734 -1.0166
C 2.0175 -4.0897 -1.6807
C 2.7530 -1.0591 0.1655
C 2.1054 0.0233 0.7293
H -3.5035 1.1463 -1.3205
H -3.6767 1.9948 0.2115
H -3.0341 0.3583 0.1880
H -1.0336 1.1958 -1.1279
H -1.6832 2.8215 -1.0259
H -1.3201 4.1901 1.0157
H -2.4795 3.1706 1.8479
H -0.8671 3.3899 2.5281
H 0.5450 1.6638 2.2062
H -1.0826 -0.7920 -0.0220
H 0.0374 -2.7031 -1.0388
H 1.3191 -4.5856 -1.0040
H 1.4694 -3.6899 -2.5359
H 2.7557 -4.8053 -2.0268
H 3.8271 -1.1634 0.2217
H 2.6867 0.7831 1.2358

Vibrational wavenumbers, cm⁻¹: 39, 59, 84, 100, 132, 181, 191, 211, 250, 263, 273, 306, 348, 403, 422, 433, 509, 524, 571, 593, 644, 727, 776, 792, 809, 826, 836, 865, 882, 955, 978, 982, 1024, 1031, 1049, 1083, 1095, 1113, 1128, 1183, 1196, 1208, 1215, 1244, 1287, 1307, 1332, 1336, 1350, 1398, 1413, 1417, 1446, 1480, 1484, 1496, 1503, 1506, 1507, 1517, 1518, 1552, 1620, 1661, 1707, 3019, 3023, 3025, 3038, 3082, 3086, 3094, 3113, 3118, 3122, 3129, 3156, 3175, 3197, 3204, 3219
Zero-point energy: 659.0 kJ/mol
Entropy at 298.15 K (vibrations below 60 cm^-1 counted as 60): 478.7 J/(mol K)
Rotational constants (GHz): 1.857, 0.370, 0.318

CC/C(C)=C/c1ccncc1, C10H13N

24
CC/C(C)=C/c1ccncc1
C 1.7954 -2.0249 2.2027
C 2.1027 -0.8701 1.2507
C 0.9486 -0.5482 0.3418
C 0.5182 -1.6569 -0.5757
C 0.3945 0.6746 0.3679
C -0.7363 1.1626 -0.4331
C -0.7332 2.4751 -0.9113
C -1.8046 2.9356 -1.6625
N -2.8787 2.1977 -1.9598
C -2.8907 0.9514 -1.4816
C -1.8659 0.3965 -0.7254
H 0.9333 -1.7897 2.8265
H 2.6437 -2.2236 2.8555
H 1.5753 -2.9410 1.6560
H 2.9695 -1.1362 0.6386
H 2.3733 0.0175 1.8232
H 1.3940 -2.2073 -0.9224
H -0.0213 -1.2836 -1.4424
H -0.1242 -2.3740 -0.0615
H 0.8433 1.4140 1.0233
H 0.1039 3.1289 -0.7068
H -1.8043 3.9481 -2.0453
H -3.7713 0.3645 -1.7098
H -1.9651 -0.6108 -0.3486

Vibrational wavenumbers, cm⁻¹: 47, 63, 109, 116, 205, 230, 262, 293, 324, 363, 391, 472, 532, 544, 635, 677, 751, 790, 800, 840, 855, 888, 891, 974, 982, 1004, 1009, 1029, 1039, 1091, 1099, 1108, 1120, 1204, 1239, 1250, 1275, 1288, 1354, 1363, 1386, 1414, 1424, 1443, 1484, 1494, 1502, 1509, 1516, 1530, 1595, 1644, 1706, 3022, 3031, 3041, 3080, 3090, 3118, 3121, 3135, 3141, 3170, 3172, 3192, 3209
Zero-point energy: 542.4 kJ/mol
Entropy at 298.15 K (vibrations below 60 cm^-1 counted as 60): 427.0 J/(mol K)
Rotational constants (GHz): 3.148, 0.530, 0.483

CC/C=C(/C)C#N, C6H9N

16
CC/C=C(/C)C#N
C -1.3650 -1.1603 -1.5879
C -1.3852 -0.4264 -0.2475
C -0.2440 0.5289 -0.1324
C 0.7706 0.4471 0.7395
C 1.9110 1.4214 0.8035
C 0.8077 -0.6296 1.6916
N 0.8710 -1.4871 2.4688
H -2.2256 -1.8200 -1.6799
H -0.4621 -1.7616 -1.6815
H -1.3887 -0.4562 -2.4194
H -2.3196 0.1316 -0.1568
H -1.3565 -1.1430 0.5727
H -0.2210 1.3522 -0.8392
H 1.9557 1.8981 1.7819
H 2.8618 0.9147 0.6426
H 1.7899 2.1903 0.0443

Vibrational wavenumbers, cm⁻¹: 49, 136, 153, 183, 221, 274, 295, 407, 455, 600, 616, 731, 812, 888, 921, 1013, 1071, 1075, 1100, 1140, 1232, 1306, 1340, 1385, 1415, 1423, 1487, 1494, 1503, 1508, 1514, 1701, 2268, 3040, 3042, 3045, 3094, 3114, 3120, 3127, 3140, 3149
Zero-point energy: 356.4 kJ/mol
Entropy at 298.15 K (vibrations below 60 cm^-1 counted as 60): 371.1 J/(mol K)
Rotational constants (GHz): 3.723, 1.791, 1.312

CC/C=C(\C)C#N, C6H9N

16
CC/C=C(\C)C#N
C 1.9570 -1.1070 0.6104
C 0.9093 -0.8747 -0.4779
C -0.4415 -0.6455 0.1160
C -1.1873 0.4674 0.0301
C -0.8500 1.7347 -0.7015
C -2.4575 0.4755 0.7061
N -3.4854 0.5191 1.2389
H 2.9291 -1.3281 0.1737
H 2.0570 -0.2257 1.2422
H 1.6743 -1.9442 1.2479
H 1.2078 -0.0418 -1.1110
H 0.8579 -1.7571 -1.1197
H -0.8447 -1.4665 0.6989
H -0.8562 2.5786 -0.0127
H 0.1261 1.6786 -1.1721
H -1.5960 1.9367 -1.4693

Vibrational wavenumbers, cm⁻¹: 43, 105, 130, 159, 229, 285, 312, 451, 463, 547, 579, 742, 820, 907, 924, 1007, 1054, 1070, 1098, 1142, 1234, 1297, 1340, 1394, 1416, 1428, 1489, 1491, 1504, 1507, 1515, 1700, 2270, 3042, 3044, 3052, 3102, 3114, 3124, 3127, 3155, 3161
Zero-point energy: 356.3 kJ/mol
Entropy at 298.15 K (vibrations below 60 cm^-1 counted as 60): 374.6 J/(mol K)
Rotational constants (GHz): 5.288, 1.386, 1.181